Proton affinities of c1[nH]cc2c1OCO2 (calculated, isolated molecules, 298.15 K, machine-learned potential, ±0.5 kcal/mol):

{"ion_formed": "c1[nH]cc2c1OC[OH+]2", "atom": "O", "proton_affinity_kcal_per_mol": 185.6}